Calculated geometry and vibrations (isolated molecules, Å, at the energy minimum):

**N#Cc1ccc(/C=C/C(=O)OCO)cc1, C11H9NO3**

24
N#Cc1ccc(/C=C/C(=O)OCO)cc1 C11H9NO3
C -0.764 1.825 0.073
H -1.193 1.453 0.992
N -1.045 6.039 -2.261
C 0.353 -4.212 2.482
C -0.007 -1.008 0.783
H 1.023 -0.923 -1.012
C 0.596 1.516 -1.888
C 0.063 1.003 -0.702
O -0.069 -2.868 2.176
H -0.045 -4.403 3.470
C -0.802 4.957 -1.927
H 1.234 0.888 -2.495
C -1.048 3.119 -0.324
O 1.121 -3.054 0.278
H 0.281 -5.030 0.776
C -0.505 3.617 -1.513
H -0.634 -0.558 1.538
H 0.736 3.202 -3.213
H 1.442 -4.220 2.479
C 0.421 -2.398 1.019
C 0.392 -0.370 -0.325
H -1.688 3.750 0.275
C 0.320 2.812 -2.296
O -0.181 -5.138 1.613

Harmonic vibrations (cm^-1): 17, 40, 62, 66, 132, 144, 158, 166, 220, 263, 291, 333, 405, 446, 459, 493, 536, 549, 552, 586, 657, 706, 724, 761, 774, 848, 852, 855, 893, 942, 976, 991, 1012, 1015, 1038, 1077, 1129, 1138, 1197, 1207, 1229, 1232, 1306, 1312, 1328, 1346, 1359, 1421, 1442, 1462, 1521, 1548, 1606, 1658, 1693, 1759, 2280, 3075, 3166, 3181, 3190, 3198, 3212, 3214, 3217, 3800
Zero-point energy: 475 kJ/mol
Entropy at 298.15 K (vibrations below 60 cm^-1 counted as 60): 491.4 J/(mol K)
Rotational constants (GHz): 3.026, 0.181, 0.173

**CO[C@H]1C[C@H](/C=N/c2nnn[nH]2)CC[C@H]1C(N)=O, C10H16N6O2**

34
CO[C@H]1C[C@H](/C=N/c2nnn[nH]2)CC[C@H]1C(N)=O C10H16N6O2
C 0.518 -1.118 1.680
N -5.227 -1.272 -3.560
H -0.107 0.783 2.427
N -3.197 -0.477 -3.745
H 1.385 2.185 1.066
N 3.094 0.550 2.919
N -4.570 -1.451 -2.405
H -0.841 1.531 0.248
C -0.598 -1.204 0.645
C -3.329 -0.958 -2.527
H 1.425 -1.588 1.294
H -1.131 0.159 -2.556
H 0.643 -0.780 -1.056
H 0.233 -1.649 2.588
H 2.376 1.458 -1.656
H -1.531 -0.832 1.077
O 2.384 0.588 0.239
C 0.041 1.078 -0.210
H -0.779 -2.240 0.360
C 2.980 1.407 -0.748
C 1.779 0.408 3.215
H 3.394 0.472 1.962
H 0.274 1.667 -1.098
C -0.265 -0.378 -0.589
C 1.191 1.140 0.793
H 3.139 2.421 -0.370
H -5.002 -1.893 -1.613
H 3.939 0.960 -0.992
N -2.429 -1.020 -1.471
H 3.749 0.479 3.676
C 0.814 0.342 2.039
N -4.392 -0.688 -4.355
O 1.365 0.317 4.357
C -1.325 -0.397 -1.635

Harmonic vibrations (cm^-1): 18, 33, 34, 52, 59, 96, 111, 132, 154, 189, 202, 253, 264, 284, 328, 334, 368, 398, 401, 425, 462, 491, 566, 584, 603, 651, 656, 695, 730, 751, 761, 795, 825, 835, 883, 916, 936, 983, 1000, 1008, 1012, 1043, 1073, 1080, 1088, 1092, 1103, 1129, 1133, 1139, 1154, 1185, 1215, 1219, 1251, 1255, 1271, 1274, 1320, 1329, 1337, 1348, 1361, 1372, 1385, 1398, 1401, 1407, 1421, 1470, 1477, 1487, 1495, 1502, 1510, 1521, 1573, 1614, 1694, 1756, 2999, 3004, 3011, 3039, 3042, 3047, 3060, 3069, 3077, 3087, 3097, 3106, 3141, 3569, 3668, 3719
Zero-point energy: 735 kJ/mol
Entropy at 298.15 K (vibrations below 60 cm^-1 counted as 60): 559.7 J/(mol K)
Rotational constants (GHz): 1.112, 0.160, 0.146